**Reaction energies (calculated, isolated molecules, 298.15 K, ±0.03 eV)**

| reaction | heat of reaction (eV) | ΔG (eV) |
| --- | --- | --- |
| NCOC(=O)NCC=O + CN (methylamine) = CN=CCNC(=O)OCN + O (water) | -0.244 | -0.215 |
| NCOC(=O)NCC=O + O (water) = NCO + O=CCNC(=O)O | 0.158 | 0.078 |
| NCOC(=O)NCC=O + [H][H] (hydrogen) = NCOC(=O)NCCO | -0.784 | -0.417 |
| NCOC(=O)NCC=O + C (methane) = CC=O (acetaldehyde) + CNC(=O)OCN | 0.160 | 0.028 |
| NCOC(=O)NCCO + C (methane) = CCO (ethanol) + CNC(=O)OCN | 0.234 | 0.114 |
| NCOC(=O)NCCO = C=CNC(=O)OCN + O (water) | 0.276 | -0.221 |
| NCOC(=O)NCCO + C (methane) = CCNC(=O)OCN + CO (methanol) | 0.307 | 0.189 |
| NCOC(=O)NCCO = NCOC(=O)NCC=O + [H][H] (hydrogen) | 0.784 | 0.417 |
| NCOC(=O)NCF + O (water) = NCF + NCOC(=O)O | 0.201 | 0.136 |
| NCOC(=O)NCF + ClCl (chlorine) = NC(Cl)OC(=O)NCF + Cl (hydrogen chloride) | -1.278 | -1.266 |
| NCOC(=O)NCF + O (water) = NCO + O=C(O)NCF | 0.193 | 0.123 |
| NCOC(=O)NCF + ClCl (chlorine) = NCOC(=O)NC(F)Cl + Cl (hydrogen chloride) | -1.217 | -1.219 |
| NCOC(=O)NCO = NCOC(=O)NC=O + [H][H] (hydrogen) | 0.403 | 0.023 |
| NCOC(=O)NCO + ClCl (chlorine) = NC(Cl)OC(=O)NCO + Cl (hydrogen chloride) | -1.322 | -1.293 |
| NCOC(=O)NCO + O (water) = NCO + NCOC(=O)O | 0.352 | 0.292 |
| NCOC(=O)NCO + ClCl (chlorine) = NCOC(=O)NC(O)Cl + Cl (hydrogen chloride) | -1.374 | -1.331 |